Reaction enthalpies from bond strengths (computed, isolated molecules, 298.15 K, bond dissociation enthalpies in kcal/mol, from a machine-learned potential, ±0.6 kcal/mol)

C=CC(CC#N)CCC(C)(C)C + ClCl → C=CCl + CC(C)(C)CCC(Cl)CC#N
Broken: C-C in C=CC(CC#N)CCC(C)(C)C 100.3, Cl-Cl in ClCl 57.8
Formed: C-Cl in C=CCl 94.6, C-Cl in CC(C)(C)CCC(Cl)CC#N 85.0
ΔH = 158.1 - 179.6 = -21.5 kcal/mol

FCCc1cccs1 + Cl → FCC(Cl)c1cccs1 + [H][H]
Broken: C-H in FCCc1cccs1 86.3, Cl-H in Cl 103.0
Formed: C-Cl in FCC(Cl)c1cccs1 68.9, H-H in [H][H] 104.1
ΔH = 189.3 - 173.0 = 16.3 kcal/mol

O=P(O)(O)C=CCCc1ccccc1 + CCl → CCc1ccccc1 + O=P(O)(O)C=CCCl
Broken: C-C in O=P(O)(O)C=CCCc1ccccc1 66.0, C-Cl in CCl 83.6
Formed: C-C in CCc1ccccc1 77.5, C-Cl in O=P(O)(O)C=CCCl 68.4
ΔH = 149.6 - 145.9 = 3.7 kcal/mol